Computed electron affinities of radicals (isolated molecules, 298.15 K, ±2 kJ/mol)

| radical | anion | electron affinity (kJ/mol) |
| --- | --- | --- |
| COP(=O)(OC)Oc1ccc([O])cc1 | COP(=O)(OC)Oc1ccc([O-])cc1 | 242 |